# Vibrations of C1CC[C@@H]2CCOCC[C@@]23CCC[C@H]3OC1, C14H24O2, calculated (gas phase, harmonic)

Harmonic vibrations (cm^-1): 86, 101, 120, 151, 169, 188, 221, 234, 269, 284, 296, 328, 334, 376, 398, 407, 432, 457, 460, 547, 554, 568, 604, 687, 761, 782, 786, 810, 821, 874, 877, 906, 915, 928, 938, 948, 958, 977, 992, 1016, 1035, 1040, 1061, 1068, 1080, 1091, 1116, 1118, 1131, 1152, 1158, 1173, 1198, 1213, 1217, 1238, 1246, 1257, 1262, 1271, 1283, 1305, 1316, 1323, 1325, 1328, 1338, 1347, 1359, 1376, 1382, 1387, 1389, 1395, 1399, 1402, 1411, 1420, 1427, 1471, 1481, 1484, 1487, 1488, 1491, 1500, 1510, 1511, 1516, 1526, 2990, 3005, 3006, 3019, 3024, 3029, 3030, 3032, 3039, 3048, 3051, 3055, 3065, 3066, 3068, 3070, 3072, 3074, 3089, 3091, 3093, 3099, 3117, 3140
Zero-point energy: 965.6 kJ/mol
Entropy at 298.15 K (vibrations below 60 cm^-1 counted as 60): 479.0 J/(mol K)
Rotational constants (GHz): 0.824, 0.472, 0.348